## Geometry, computed (isolated molecules, Å, at the energy minimum)

14
C3H5FN2O3
C -1.410 -0.771 -1.059
C 1.822 1.345 0.704
H 2.512 1.707 -0.053
N -0.876 -1.053 0.164
H 0.423 0.803 -0.793
N 0.826 0.546 0.096
H -2.788 -1.336 -2.170
O -2.452 -1.583 -1.301
O -1.028 0.074 -1.835
C 0.196 -0.418 0.817
O 0.498 -0.775 1.931
F 1.265 2.461 1.312
H -1.315 -1.771 0.715
H 2.327 0.771 1.473

Structure: O=C(O)NC(=O)NCF

29
C10H14O4S
H -0.353 1.809 -2.267
H -3.836 -0.444 -0.150
O 1.040 -1.769 2.692
O 1.976 -1.023 0.654
H 2.259 -2.199 -1.037
H -0.751 -1.281 1.034
H 2.126 1.707 -1.851
C 0.060 1.886 -1.259
C -0.639 1.317 1.095
H 0.192 2.949 -1.048
H -3.318 -0.399 2.273
C -2.079 0.655 -0.704
C -0.915 1.292 -0.275
C -2.945 0.053 0.204
O 1.633 -3.422 0.940
C 1.348 -0.295 -1.575
H -1.257 0.731 3.062
C 2.296 -1.148 -0.761
H 1.811 1.282 -0.184
H -2.304 0.620 -1.762
H 1.587 -0.438 -2.630
O -0.267 -2.032 0.649
C -1.497 0.715 2.009
C -2.654 0.076 1.565
H 0.264 1.796 1.451
H 3.322 -0.796 -0.835
C 1.423 1.189 -1.199
H 0.337 -0.675 -1.427
S 1.141 -2.158 1.337

Structure: O=S(=O)(O)OCCCCc1ccccc1

27
C11H14FN
H -0.116 2.249 -2.515
H 2.151 -0.186 -0.283
N -0.270 -0.277 -1.487
C -0.082 -1.532 1.868
C 2.159 -2.187 2.457
H 0.403 -2.807 3.524
H -1.271 3.331 -0.627
C -1.378 2.255 -0.765
C -0.551 -0.004 -0.074
H -1.148 -1.571 2.051
H -0.257 -1.272 -1.662
H -0.642 1.719 1.205
C 1.774 -0.752 0.558
H -1.839 2.326 -2.885
H -2.410 1.999 -0.516
H -1.574 -0.306 0.185
H 3.711 -1.413 1.191
H -0.833 0.099 -3.420
C 0.792 -2.229 2.697
C -0.430 1.500 0.158
F -2.464 -0.043 -2.270
C 0.399 -0.786 0.795
H 0.603 1.796 -0.041
H 2.840 -2.730 3.098
C -1.101 1.886 -2.217
C 2.648 -1.447 1.384
C -1.115 0.385 -2.409

Structure: F[C@H]1CCC[C@H](c2ccccc2)N1

27
C11H14FN
C -1.527 2.023 -2.151
H 2.084 -2.038 1.271
H 1.029 4.143 -1.482
C 0.913 -1.231 -0.339
H 0.211 -1.162 2.913
C -0.055 1.084 -0.481
C -0.492 -1.525 2.149
C -1.194 0.992 -1.282
H 1.788 -0.899 -0.900
F -1.650 -1.852 2.830
C 1.272 -2.363 0.615
H -0.989 3.962 -2.904
C 0.335 -0.048 0.433
H -2.412 1.943 -2.767
N -0.835 -0.511 1.186
H 0.314 -3.496 2.205
H -1.819 0.112 -1.209
H 0.164 -1.569 -1.059
H 1.616 2.310 0.065
H -0.733 -3.146 0.823
H 1.638 -3.230 0.066
C 0.059 -2.746 1.457
C -0.727 3.160 -2.230
H 1.121 0.324 1.110
C 0.406 3.261 -1.432
C 0.737 2.227 -0.561
H -1.255 0.274 1.672

Structure: F[C@H]1CCC[C@@H](c2ccccc2)N1

24
C9H12O3
H -0.638 0.958 0.678
H -1.778 2.943 -0.317
C 1.663 0.072 -0.728
C -1.720 0.896 -1.153
H -0.927 -1.411 0.695
H -2.634 2.765 -1.914
C -0.568 0.485 -0.304
H -1.741 0.448 -2.138
H 1.563 -2.041 -0.463
H 3.170 -2.501 1.534
O 2.789 0.267 -1.087
C 1.127 -1.159 0.003
C -0.376 -1.022 -0.156
C 3.032 -1.432 1.704
H 3.668 -0.908 0.991
H 3.305 -1.187 2.725
H -3.076 1.004 0.600
H -3.935 0.813 -0.993
C -3.043 1.123 -0.473
H -0.707 -1.523 -1.065
C -2.267 2.286 -1.021
O 0.831 -0.747 2.333
O 0.667 0.956 -0.910
C 1.595 -1.083 1.457

Structure: CC(=O)[C@H]1C[C@H](C2CC2)OC1=O

32
C14H17N
H 0.846 -0.566 2.623
H 1.249 2.645 -0.345
H -0.295 -0.198 -2.248
H -0.561 -2.296 -0.198
H 1.813 -3.169 5.019
H 2.445 -2.065 1.128
C 0.896 0.588 0.127
C -0.148 1.882 -1.754
C -1.822 3.305 -2.774
H 0.059 0.659 0.810
H -1.414 -1.529 2.642
C 0.722 -1.542 2.133
C -1.818 0.947 -3.236
H -0.288 3.997 -1.442
C -0.743 -1.721 1.813
N 1.562 -1.615 0.950
C 1.684 -0.494 0.132
H -2.246 0.088 -3.734
H 1.940 1.504 -1.482
C 1.541 -2.367 4.349
C -0.715 3.139 -1.946
H 1.597 -1.356 4.731
C -0.716 0.787 -2.406
C -2.376 2.209 -3.423
H 1.083 -3.628 2.731
C -1.224 -2.109 0.635
H -2.250 4.288 -2.909
H -3.237 2.333 -4.064
C 1.143 -2.611 3.102
H 2.495 -0.572 -0.583
C 1.061 1.701 -0.863
H -2.286 -2.233 0.483

Structure: C=CC(C=C)N/C=C/Cc1ccccc1